# Enthalpies of homolysis, calculated (isolated molecules, 298.15 K, ±1.9 kJ/mol)

## CSCSC[N+](=O)[O-]

bond: radicals formed; enthalpy of homolysis (kJ/mol)
C-H: [CH2]SCSC[N+](=O)[O-] + hydrogen atom, [H]; 397.1
C-H: CSCS[CH][N+](=O)[O-] + hydrogen atom, [H]; 384.6
C-H: CS[CH]SC[N+](=O)[O-] + hydrogen atom, [H]; 380.9
C-S: methyl radical, [CH3] + O=[N+]([O-])CSC[S]; 316.0
C-S: CSC[S] + [CH2][N+](=O)[O-]; 307.2
C-S: [CH2]SC + O=[N+]([O-])C[S]; 292.5
C-S: C[S] + [CH2]SC[N+](=O)[O-]; 289.1
C-N: [CH2]SCSC + O=[N+][O-]; 222.4

## CSc1cscc1C#N

C-C: CSc1[c]csc1 + [C]#N; 572.1
C-H: CSc1[c]scc1C#N + hydrogen atom, [H]; 498.7
C-H: CSc1cs[c]c1C#N + hydrogen atom, [H]; 496.2
C-H: [CH2]Sc1cscc1C#N + hydrogen atom, [H]; 400.0
C-S: C[S] + N#Cc1[c]csc1; 377.8
C-S: methyl radical, [CH3] + N#Cc1cscc1[S]; 282.8

## CC(C)(CN)S(C)(=O)=O

C-H: [CH2]S(=O)(=O)C(C)(C)CN + hydrogen atom, [H]; 435.1
C-H: [CH2]C(C)(CN)S(C)(=O)=O + hydrogen atom, [H]; 422.9
N-H: CC(C)(C[NH])S(C)(=O)=O + hydrogen atom, [H]; 414.1
C-H: CC(C)([CH]N)S(C)(=O)=O + hydrogen atom, [H]; 369.7
C-C: methyl radical, [CH3] + C[C](CN)S(C)(=O)=O; 366.1
C-N: [CH2]C(C)(C)S(C)(=O)=O + amino radical, [NH2]; 355.5
C-C: C[C](C)S(C)(=O)=O + [CH2]N; 335.0
C-S: C[C](C)CN + C[S](=O)=O; 297.1
C-S: CC(C)(CN)[S](=O)=O + methyl radical, [CH3]; 289.7

## COC1CC(C)C1C

C-H: COC1[CH]C(C)C1C + hydrogen atom, [H]; 427.5
C-H: [CH2]C1CC(OC)C1C + hydrogen atom, [H]; 420.0
C-H: [CH2]C1C(C)CC1OC + hydrogen atom, [H]; 417.7
C-H: COC1CC(C)[C]1C + hydrogen atom, [H]; 416.4
C-H: COC1C[C](C)C1C + hydrogen atom, [H]; 413.3
C-H: CO[C]1CC(C)C1C + hydrogen atom, [H]; 402.6
C-H: [CH2]OC1CC(C)C1C + hydrogen atom, [H]; 402.0
C-C: COC1[CH]C(C)C1 + methyl radical, [CH3]; 387.5
C-C: COC1C[CH]C1C + methyl radical, [CH3]; 382.5
C-O: methoxy radical, C[O] + CC1[CH]CC1C; 375.2
C-O: methyl radical, [CH3] + CC1CC([O])C1C; 339.9

## O=C(O)N1CCC(F)C1

C-F: O=C(O)N1C[CH]CC1 + fluorine atom, [F]; 475.8
O-H: [O]C(=O)N1CCC(F)C1 + hydrogen atom, [H]; 457.4
C-O: O=[C]N1CCC(F)C1 + hydroxyl radical, [OH]; 456.4
C-H: O=C(O)N1CC[C](F)C1 + hydrogen atom, [H]; 422.3
C-H: O=C(O)N1C[CH]C(F)C1 + hydrogen atom, [H]; 419.1
C-N: O=[C]O + FC1CC[N]C1; 400.8
C-H: O=C(O)N1[CH]CC(F)C1 + hydrogen atom, [H]; 391.2
C-H: O=C(O)N1[CH]C(F)CC1 + hydrogen atom, [H]; 382.0

## FC(Cl)C1CO1

C-F: fluorine atom, [F] + Cl[CH]C1CO1; 456.6
C-H: FC(Cl)C1[CH]O1 + hydrogen atom, [H]; 436.4
C-H: FC(Cl)[C]1CO1 + hydrogen atom, [H]; 435.0
C-H: F[C](Cl)C1CO1 + hydrogen atom, [H]; 409.4
C-C: F[CH]Cl + [CH]1CO1; 401.7
C-Cl: F[CH]C1CO1 + chlorine atom, [Cl]; 348.6

## N=C(N)CCCl

N-H: [NH]C(=N)CCCl + hydrogen atom, [H]; 421.2
C-H: N=C(N)C[CH]Cl + hydrogen atom, [H]; 408.2
C-N: N=[C]CCCl + amino radical, [NH2]; 408.0
N-H: [N]=C(N)CCCl + hydrogen atom, [H]; 402.2
C-H: N=C(N)[CH]CCl + hydrogen atom, [H]; 390.1
C-C: N=[C]N + [CH2]CCl; 372.9
C-Cl: [CH2]CC(=N)N + chlorine atom, [Cl]; 353.8
C-C: [CH2]C(=N)N + [CH2]Cl; 341.6